Geometry and vibrations, calculated (isolated molecules, Å, at the energy minimum)

CN1CCCN[C@@H]1N(C)c1nnsn1, C7H14N6S:

Vibrational wavenumbers, cm⁻¹: 38, 55, 79, 146, 167, 169, 207, 226, 256, 290, 294, 336, 366, 376, 436, 486, 502, 512, 541, 594, 634, 741, 754, 804, 831, 861, 879, 916, 921, 937, 987, 1024, 1059, 1077, 1093, 1128, 1150, 1158, 1166, 1179, 1194, 1216, 1223, 1255, 1301, 1310, 1322, 1353, 1379, 1388, 1410, 1419, 1440, 1451, 1459, 1479, 1489, 1495, 1501, 1508, 1510, 1518, 1521, 1599, 2910, 2951, 2951, 2960, 3036, 3055, 3080, 3088, 3095, 3110, 3116, 3132, 3180, 3529
Zero-point energy: 6.342 eV
Entropy at 298.15 K (vibrations below 60 cm^-1 counted as 60): 473.9 J/(mol K)
Rotational constants (GHz): 1.483, 0.345, 0.341

28
C7H14N6S
H -0.1404 2.2967 -0.0892
N 0.1974 -1.6417 0.5377
H -0.8906 -3.3968 0.7627
C -2.2159 -0.3121 0.0681
C -1.0200 1.7064 -0.3381
N 1.4087 0.3293 0.1905
S 3.7023 2.3092 -1.8940
H 1.3219 1.7693 1.7353
H 1.0205 0.0773 2.1963
H -1.8981 2.2450 0.0122
H -3.1154 -2.2154 0.4762
H 2.6716 0.6312 1.8228
H 0.1494 -0.4626 -1.2320
C 2.1283 0.9640 -0.7674
C 1.6185 0.7316 1.5725
H -1.0926 -2.6493 -0.8285
H -2.1522 -1.5604 1.8107
C 0.1765 -0.3575 -0.1357
N -0.9729 0.4115 0.3261
H -3.0375 0.2954 0.4469
H -1.0810 1.6156 -1.4325
N 2.7470 1.3577 -2.8495
H 1.0343 -2.1246 0.2366
H -2.3734 -0.4348 -1.0183
N 3.0629 1.8574 -0.4748
C -2.2017 -1.6767 0.7282
N 1.9388 0.6773 -2.1097
C -0.9864 -2.4429 0.2471

C#CC1C=C1, C5H4:

Vibrational wavenumbers, cm⁻¹: 197, 213, 514, 529, 617, 618, 657, 822, 832, 906, 964, 1020, 1052, 1174, 1370, 1692, 2166, 3120, 3275, 3319, 3466
Zero-point energy: 1.768 eV
Entropy at 298.15 K (vibrations below 60 cm^-1 counted as 60): 295.5 J/(mol K)
Rotational constants (GHz): 19.839, 3.441, 3.336

9
C5H4
C -0.8951 -0.2532 0.6519
H 1.0409 -1.1442 0.7465
H -3.0420 -0.0335 1.3485
H 0.7511 -0.4603 -2.2368
H 1.6579 1.7350 -0.1365
C 0.4754 -0.3934 0.2060
C 0.8399 -0.1031 -1.2293
C 1.2090 0.7904 -0.3743
C -2.0372 -0.1376 1.0240

c1ccc(C(c2ccccc2)[C@@H]2CO2)cc1, C15H14O:

Vibrational wavenumbers, cm⁻¹: 29, 42, 60, 98, 105, 158, 222, 248, 285, 294, 379, 409, 411, 439, 483, 569, 615, 625, 629, 689, 710, 713, 751, 777, 794, 853, 858, 862, 866, 900, 931, 937, 978, 987, 991, 1005, 1007, 1018, 1019, 1049, 1053, 1076, 1099, 1102, 1112, 1167, 1172, 1173, 1178, 1201, 1206, 1212, 1216, 1275, 1295, 1314, 1339, 1346, 1370, 1373, 1431, 1486, 1488, 1529, 1532, 1534, 1631, 1632, 1649, 1654, 3022, 3114, 3124, 3165, 3166, 3180, 3182, 3190, 3191, 3199, 3202, 3207, 3208, 3212
Zero-point energy: 6.757 eV
Entropy at 298.15 K (vibrations below 60 cm^-1 counted as 60): 477.8 J/(mol K)
Rotational constants (GHz): 0.830, 0.410, 0.333

30
C15H14O
C -0.8313 1.1724 -0.1230
H -0.0673 -4.2552 1.4409
H 0.6083 -1.2858 -3.8721
C -0.3955 -2.3959 0.4210
H 0.9362 -2.0016 -2.2067
H 3.1049 -1.3892 1.6752
H -0.7962 0.5026 -2.8431
C -0.0811 2.2704 -0.5401
H -2.5357 2.6544 2.4159
C -0.1827 -0.1068 -2.1864
H -1.3791 -2.6792 0.0670
C 0.1126 -1.1397 0.0957
H 1.7812 0.1896 0.3178
C -1.7134 1.3280 0.9480
C -0.2149 3.4997 0.1022
H 0.3731 4.3431 -0.2323
C 2.1227 -1.6745 1.3255
H -1.7055 -0.6153 -0.8449
C -1.0953 3.6446 1.1659
H -2.2937 0.4773 1.2837
O 1.2189 0.0960 -2.3769
H 0.6149 2.1690 -1.3613
C 0.3440 -3.2867 1.1933
H 2.1869 -3.6162 2.2438
H -1.1966 4.5991 1.6629
C 1.6080 -2.9278 1.6446
C 0.6420 -1.1451 -2.7997
C -1.8473 2.5519 1.5887
C 1.3795 -0.7841 0.5601
C -0.6974 -0.1950 -0.7655